## Calculated bonds broken and formed (isolated molecules, 298.15 K, bond dissociation enthalpies in kJ/mol, ±2 kJ/mol)

CC(=O)C1CC(=O)NC1=O + methane (C) -> CC(=O)C1C(=O)NC(=O)C1C + hydrogen ([H][H])
Broken: C-H in CC(=O)C1CC(=O)NC1=O 405.4, C-H in methane (C) 438.0
Formed: C-C in CC(=O)C1C(=O)NC(=O)C1C 363.1, H-H in hydrogen ([H][H]) 435.4
ΔH = 843.4 - 798.5 = 44.9 kJ/mol

CC(=O)CC1C(=O)NC(=O)C1OC(F)(F)F + hydrogen chloride (Cl) -> CC(=O)CC1C(=O)NC(=O)C1Cl + OC(F)(F)F
Broken: C-O in CC(=O)CC1C(=O)NC(=O)C1OC(F)(F)F 378.0, Cl-H in hydrogen chloride (Cl) 431.1
Formed: C-Cl in CC(=O)CC1C(=O)NC(=O)C1Cl 319.2, O-H in OC(F)(F)F 500.1
ΔH = 809.1 - 819.3 = -10.2 kJ/mol

CC(C)(C)C1CC(=O)NC1=O + water (O) -> tert-butanol (CC(C)(C)O) + O=C1CCC(=O)N1
Broken: C-C in CC(C)(C)C1CC(=O)NC1=O 338.6, O-H in water (O) 496.4
Formed: C-O in tert-butanol (CC(C)(C)O) 402.1, C-H in O=C1CCC(=O)N1 397.3
ΔH = 835.0 - 799.4 = 35.6 kJ/mol